**Enthalpies of homolysis, calculated (isolated molecules, 298.15 K, from a machine-learned potential, ±0.5 kcal/mol)**

CC(=O)ON1CCC(c2ccccc2)C1

bond: radicals formed; enthalpy of homolysis (kcal/mol)
- N-O: CC([O])=O + c1ccc(C2CC[N]C2)cc1; 51.8
- C-O: C[C]=O + [O]N1CCC(c2ccccc2)C1; 65.1
- C-H: CC(=O)ON1CC[C](c2ccccc2)C1 + [H]; 85.2
- C-C: [CH3] + O=[C]ON1CCC(c2ccccc2)C1; 91.6
- C-H: CC(=O)ON1[CH]C(c2ccccc2)CC1 + [H]; 92.7
- C-H: CC(=O)ON1[CH]CC(c2ccccc2)C1 + [H]; 93.1
- C-H: CC(=O)ON1C[CH]C(c2ccccc2)C1 + [H]; 98.3
- C-H: [CH2]C(=O)ON1CCC(c2ccccc2)C1 + [H]; 98.7
- C-C: CC(=O)ON1C[CH]CC1 + [c]1ccccc1; 101.0
- C-H: CC(=O)ON1CCC(c2c[c]ccc2)C1 + [H]; 112.5
- C-H: CC(=O)ON1CCC(c2[c]cccc2)C1 + [H]; 112.6
- C-H: CC(=O)ON1CCC(c2cc[c]cc2)C1 + [H]; 112.8

CC(C)(C)C1CCN(C(N)=O)C1

- C-C: C[C](C)C + NC(=O)N1C[CH]CC1; 84.5
- C-C: [CH3] + C[C](C)C1CCN(C(N)=O)C1; 86.7
- C-N: CC(C)(C)C1CC[N]C1 + N[C]=O; 89.3
- C-H: CC(C)(C)C1C[CH]N(C(N)=O)C1 + [H]; 91.0
- C-H: CC(C)(C)C1[CH]N(C(N)=O)CC1 + [H]; 91.3
- C-N: CC(C)(C)C1CCN([C]=O)C1 + [NH2]; 96.2
- C-H: CC(C)(C)[C]1CCN(C(N)=O)C1 + [H]; 96.4
- C-H: CC(C)(C)C1[CH]CN(C(N)=O)C1 + [H]; 98.4
- C-H: [CH2]C(C)(C)C1CCN(C(N)=O)C1 + [H]; 101.9
- N-H: CC(C)(C)C1CCN(C([NH])=O)C1 + [H]; 107.3

CC(C)(C)C1CCN(C2CC2)C1

- C-C: C[C](C)C + [CH]1CCN(C2CC2)C1; 83.5
- C-C: [CH3] + C[C](C)C1CCN(C2CC2)C1; 86.6
- C-N: CC(C)(C)C1CC[N]C1 + [CH]1CC1; 88.9
- C-H: CC(C)(C)C1[CH]N(C2CC2)CC1 + [H]; 90.5
- C-H: CC(C)(C)C1C[CH]N(C2CC2)C1 + [H]; 91.5
- C-H: CC(C)(C)[C]1CCN(C2CC2)C1 + [H]; 95.5
- C-H: CC(C)(C)C1[CH]CN(C2CC2)C1 + [H]; 97.5
- C-H: CC(C)(C)C1CCN([C]2CC2)C1 + [H]; 99.5
- C-H: [CH2]C(C)(C)C1CCN(C2CC2)C1 + [H]; 101.8
- C-H: CC(C)(C)C1CCN(C2[CH]C2)C1 + [H]; 109.4

CC(C)(C)C1CCN(C=O)C1

- C-C: C[C](C)C + O=CN1C[CH]CC1; 84.5
- C-C: [CH3] + C[C](C)C1CCN(C=O)C1; 86.8
- C-H: CC(C)(C)C1[CH]N(C=O)CC1 + [H]; 90.9
- C-H: CC(C)(C)C1C[CH]N(C=O)C1 + [H]; 91.4
- C-N: CC(C)(C)C1CC[N]C1 + [CH]=O; 92.5
- C-H: CC(C)(C)C1CCN([C]=O)C1 + [H]; 93.8
- C-H: CC(C)(C)[C]1CCN(C=O)C1 + [H]; 96.3
- C-H: CC(C)(C)C1[CH]CN(C=O)C1 + [H]; 98.1
- C-H: [CH2]C(C)(C)C1CCN(C=O)C1 + [H]; 102.5